Bond strengths, computed (gas phase, 298.15 K, ±0.4 kcal/mol)

CC(=O)Nn1ccnn1:

bond	radicals formed	bond dissociation enthalpy (kcal/mol)
C-C	methyl radical ([CH3]) + O=[C]Nn1ccnn1	91.6
C-N	acetyl radical (C[C]=O) + [NH]n1ccnn1	76.8
N-N	CC([NH])=O + C1=CN=N[N]1	79.5
C-H	[CH2]C(=O)Nn1ccnn1 + hydrogen atom ([H])	98.6
N-H	CC(=O)[N]n1ccnn1 + hydrogen atom ([H])	94.3
C-H	CC(=O)Nn1[c]cnn1 + hydrogen atom ([H])	122.2
C-H	CC(=O)Nn1c[c]nn1 + hydrogen atom ([H])	119.6

CCn1ccnn1:

bond	radicals formed	bond dissociation enthalpy (kcal/mol)
C-C	methyl radical ([CH3]) + [CH2]n1ccnn1	85.5
C-N	ethyl radical ([CH2]C) + C1=CN=N[N]1	96.0
C-H	[CH2]Cn1ccnn1 + hydrogen atom ([H])	102.5
C-H	C[CH]n1ccnn1 + hydrogen atom ([H])	93.4
C-H	CCn1[c]cnn1 + hydrogen atom ([H])	120.8
C-H	CCn1c[c]nn1 + hydrogen atom ([H])	119.3

CS(=O)(=O)n1ccnn1:

bond	radicals formed	bond dissociation enthalpy (kcal/mol)
C-S	methyl radical ([CH3]) + O=[S](=O)n1ccnn1	77.6
N-S	C[S](=O)=O + C1=CN=N[N]1	70.3
C-H	[CH2]S(=O)(=O)n1ccnn1 + hydrogen atom ([H])	103.4
C-H	CS(=O)(=O)n1[c]cnn1 + hydrogen atom ([H])	123.1
C-H	CS(=O)(=O)n1c[c]nn1 + hydrogen atom ([H])	120.5

ClCn1ccnn1:

bond	radicals formed	bond dissociation enthalpy (kcal/mol)
C-Cl	chlorine atom ([Cl]) + [CH2]n1ccnn1	76.3
C-N	[CH2]Cl + C1=CN=N[N]1	91.3
C-H	Cl[CH]n1ccnn1 + hydrogen atom ([H])	94.4
C-H	ClCn1[c]cnn1 + hydrogen atom ([H])	121.7
C-H	ClCn1c[c]nn1 + hydrogen atom ([H])	119.9

FCn1ccnn1:

bond	radicals formed	bond dissociation enthalpy (kcal/mol)
C-F	fluorine atom ([F]) + [CH2]n1ccnn1	107.3
C-N	[CH2]F + C1=CN=N[N]1	97.4
C-H	F[CH]n1ccnn1 + hydrogen atom ([H])	99.0
C-H	FCn1[c]cnn1 + hydrogen atom ([H])	121.6
C-H	FCn1c[c]nn1 + hydrogen atom ([H])	120.0

Fn1ccnn1:

bond	radicals formed	bond dissociation enthalpy (kcal/mol)
F-N	fluorine atom ([F]) + C1=CN=N[N]1	66.7
C-H	Fn1[c]cnn1 + hydrogen atom ([H])	123.0
C-H	Fn1c[c]nn1 + hydrogen atom ([H])	119.4